Calculated electron affinities of radicals (gas phase, 298.15 K, ±0.6 kcal/mol)

{"radical": "[CH2]C(=O)CCO[SiH3]", "anion": "[CH2-]C(=O)CCO[SiH3]", "electron_affinity_kcal_per_mol": 47.1}
{"radical": "CC(=O)[CH]CO[SiH3]", "anion": "CC(=O)[CH-]CO[SiH3]", "electron_affinity_kcal_per_mol": 47.9}
{"radical": "[CH2]C(=O)CC(=O)N(C)CC(C)(C)C", "anion": "[CH2-]C(=O)CC(=O)N(C)CC(C)(C)C", "electron_affinity_kcal_per_mol": 50.4}
{"radical": "CSC1CC(OCC2CCC2)O[C]1C(=O)c1nnno1", "anion": "CSC1CC(OCC2CCC2)O[C-]1C(=O)c1nnno1", "electron_affinity_kcal_per_mol": 56.9}
{"radical": "CC(=O)[CH]C(=O)N(C)CC(C)(C)C", "anion": "CC(=O)[CH-]C(=O)N(C)CC(C)(C)C", "electron_affinity_kcal_per_mol": 60.1}